Calculated enthalpies of isomers of C11H14O4 (gas phase, 298.15 K, from a machine-learned potential, ±0.011 eV):

isomer	enthalpy above the lowest of these (eV)
C[C@H](Cc1ccco1)OC(=O)C[C@@H]1CO1	0.022
C[C@H](Cc1ccco1)OC(=O)C[C@H]1CO1	0.000